**Computed isomers (gas phase, 298.15 K, machine-learned potential, ±0.3 kcal/mol)**

C12H19N5O4S:

isomer,relative enthalpy (kcal/mol)
C=C[C@H]1[C@H](S[C@H](OCC)N(C(=O)OC)c2nn[nH]n2)C[C@H]1O,2.3
C=C[C@H]1[C@H](O)C[C@@H]1S[C@H](OCC)N(C(=O)OC)c1nn[nH]n1,0.0
C=C[C@H]1[C@H](S[C@@H](OCC)N(C(=O)OC)c2nn[nH]n2)C[C@H]1O,3.9
C=C[C@H]1[C@H](O)C[C@@H]1S[C@@H](OCC)N(C(=O)OC)c1nn[nH]n1,0.9

C5H7F2NO2:

isomer,relative enthalpy (kcal/mol)
CO/C=N/C(=O)CC(F)F,0.0
CO/C=N\C(=O)CC(F)F,4.6